Computed positions (bohr), relaxed molecules. Atoms in the order of the SMILES, hydrogens last

C1: at (0.284, -2.725, -2.571)
C2: at (0.466, -2.737, 0.313)
C3: at (2.363, -4.787, 1.079)
C4: at (-2.102, -3.356, 1.474)
C5: at (1.492, -0.254, 1.392)
C6: at (3.796, 0.927, 0.059)
O7: at (5.884, 0.221, -0.507)
N8: at (2.566, 3.177, -0.257)
C9: at (0.274, 2.432, 1.096)
C10: at (-2.137, 2.889, -0.369)
C11: at (-2.538, 5.674, -0.776)
O12: at (-1.055, 7.315, -0.239)
O13: at (-4.786, 6.155, -1.862)
H14: at (2.089, -2.217, -3.426)
H15: at (-1.156, -1.434, -3.269)
H16: at (-0.220, -4.611, -3.231)
H17: at (2.482, -4.944, 3.132)
H18: at (4.239, -4.350, 0.354)
H19: at (1.770, -6.614, 0.329)
H20: at (-1.999, -3.344, 3.533)
H21: at (-3.554, -2.019, 0.889)
H22: at (-2.709, -5.235, 0.879)
H23: at (1.941, -0.566, 3.383)
H24: at (3.232, 4.923, -0.626)
H25: at (0.120, 3.373, 2.925)
H26: at (-2.087, 2.008, -2.226)
H27: at (-3.783, 2.144, 0.620)
H28: at (-4.876, 7.964, -2.090)

SMILES: CC(C)(C)[C@H]1C(=O)N[C@H]1CC(=O)O


C1: at (6.681, 2.175, -3.950)
O2: at (4.083, 1.525, -3.575)
C3: at (3.476, 1.036, -1.159)
O4: at (4.981, 1.130, 0.548)
C5: at (0.762, 0.367, -0.850)
C6: at (-0.908, 0.361, -2.889)
C7: at (-3.422, -0.276, -2.502)
C8: at (-4.255, -0.913, -0.093)
C9: at (-2.613, -0.923, 1.980)
B10: at (-3.501, -1.643, 4.709)
O11: at (-1.827, -1.375, 6.639)
O12: at (-5.861, -2.531, 5.271)
C13: at (-0.090, -0.262, 1.558)
H14: at (6.884, 2.490, -5.964)
H15: at (7.151, 3.873, -2.894)
H16: at (7.895, 0.642, -3.326)
H17: at (-0.234, 0.854, -4.750)
H18: at (-4.729, -0.276, -4.071)
H19: at (-6.232, -1.394, 0.150)
H20: at (-2.542, -1.884, 8.226)
H21: at (-6.934, -2.731, 3.832)
H22: at (1.239, -0.241, 3.108)

SMILES: COC(=O)c1cccc(B(O)O)c1


C1: at (3.556, 2.495, 5.210)
C2: at (1.487, 2.272, 4.278)
C3: at (-1.003, 1.916, 3.137)
C4: at (-1.679, -0.888, 2.817)
C5: at (-4.226, -1.193, 1.486)
C6: at (-3.624, -0.767, -1.317)
C7: at (-0.890, -1.700, -1.680)
C8: at (0.770, 0.220, -2.978)
O9: at (0.365, 2.455, -3.150)
O10: at (2.873, -0.874, -3.885)
C11: at (4.644, 0.846, -4.988)
C12: at (0.129, -2.255, 1.021)
H13: at (5.369, 2.718, 6.036)
H14: at (-1.038, 2.873, 1.310)
H15: at (-2.426, 2.821, 4.325)
H16: at (-1.671, -1.772, 4.676)
H17: at (-4.913, -3.115, 1.781)
H18: at (-5.665, 0.101, 2.195)
H19: at (-4.936, -1.750, -2.556)
H20: at (-3.712, 1.236, -1.782)
H21: at (-0.804, -3.418, -2.807)
H22: at (5.229, 2.247, -3.605)
H23: at (6.235, -0.304, -5.576)
H24: at (3.804, 1.802, -6.598)
H25: at (0.035, -4.284, 1.370)
H26: at (2.089, -1.679, 1.272)

SMILES: C#CC[C@H]1CC[C@@H](C(=O)OC)C1